Calculated positions (Å), a relaxed molecule. Atoms in the order of the SMILES, hydrogens last

25
C10H10N2O3
C -3.142 -0.568 1.664
C -1.825 -0.751 1.692
C -0.978 -1.158 0.525
O -1.833 -1.313 -0.616
C -1.349 -2.072 -1.611
N -0.226 -2.651 -1.563
C 0.092 -0.127 0.239
C -0.277 1.185 -0.058
C 0.688 2.147 -0.314
C 2.023 1.773 -0.255
N 3.054 2.786 -0.513
O 2.679 3.916 -0.794
O 4.223 2.441 -0.431
C 2.420 0.478 0.039
C 1.439 -0.474 0.278
H -3.671 -0.269 2.556
H -3.711 -0.717 0.759
H -1.268 -0.593 2.609
H -0.494 -2.114 0.727
H -2.065 -2.103 -2.429
H -0.072 -3.175 -2.418
H -1.325 1.450 -0.083
H 0.429 3.167 -0.546
H 3.470 0.235 0.064
H 1.718 -1.500 0.476

Bonds of each atom but hydrogen, with their lengths:
C1: C2 1.330, H16 1.079, H17 1.079
C2: C1 1.330, C3 1.498, H18 1.084
C3: C2 1.498, O4 1.434, C7 1.513, H19 1.090
O4: C3 1.434, C5 1.342
C5: O4 1.342, N6 1.264, H20 1.088
N6: C5 1.264, H21 1.015
C7: C3 1.513, C8 1.395, C15 1.392
C8: C7 1.395, C9 1.386, H22 1.081
C9: C8 1.386, C10 1.388, H23 1.078
C10: C9 1.388, N11 1.468, C14 1.386
N11: C10 1.468, O12 1.223, O13 1.222
O12: N11 1.223
O13: N11 1.222
C14: C10 1.386, C15 1.388, H24 1.078
C15: C7 1.392, C14 1.388, H25 1.082

Double bonds: C1=C2, C5=N6, N11=O12
Aromatic bonds: C7:C8, C7:C15, C8:C9, C9:C10, C10:C14, C14:C15

SMILES: C=C[C@@H](OC=N)c1ccc([N+](=O)[O-])cc1